Calculated proton affinity by substituent (isolated molecules, 298.15 K, ±0.5 kcal/mol)

substituent	molecule	product	proton affinity (kcal/mol)
trifluoromethyl	O=C(OCC(F)(F)F)C(O)S	OC(S)C(=[OH+])OCC(F)(F)F	189.8
fluoro	O=C(OCF)C(O)S	OC(S)C(=[OH+])OCF	191.1
bromo	O=C(OCBr)C(O)S	OC(S)C(=[OH+])OCBr	191.7
ethynyl	C#CCOC(=O)C(O)S	C#CCOC(=[OH+])C(O)S	197.2
methoxycarbonyl	COC(=O)COC(=O)C(O)S	COC(=O)COC(=[OH+])C(O)S	198.4
methoxy	COCOC(=O)C(O)S	COCOC(=[OH+])C(O)S	199.6
vinyl	C=CCOC(=O)C(O)S	C=CCOC(=[OH+])C(O)S	199.9
ethyl	CCCOC(=O)C(O)S	CCCOC(=[OH+])C(O)S	200.4
isopropyl	CC(C)COC(=O)C(O)S	CC(C)COC(=[OH+])C(O)S	200.7
acetoxy	CC(=O)OCOC(=O)C(O)S	CC(=O)OCOC(=[OH+])C(O)S	200.8
methylthio	CSCOC(=O)C(O)S	CSCOC(=[OH+])C(O)S	201.0
hydroxymethyl	O=C(OCCO)C(O)S	OCCOC(=[OH+])C(O)S	203.9

substituent	molecule	product	proton affinity (kcal/mol)
nitro	O=[N+]([O-])c1cc(Cl)[nH]n1	O=[N+]([O-])c1cc(Cl)[nH][nH+]1	194.4
cyano	N#Cc1cc(Cl)[nH]n1	N#Cc1cc(Cl)[nH][nH+]1	194.9
methylsulfonyl	CS(=O)(=O)c1cc(Cl)[nH]n1	CS(=O)(=O)c1cc(Cl)[nH][nH+]1	203.1
carboxy	O=C(O)c1cc(Cl)[nH]n1	O=C(O)c1cc(Cl)[nH][nH+]1	206.0
carbamoyl	NC(=O)c1cc(Cl)[nH]n1	NC(=O)c1cc(Cl)[nH][nH+]1	207.2
hydroxy	Oc1cc(Cl)[nH]n1	Oc1cc(Cl)[nH][nH+]1	209.4
methoxycarbonyl	COC(=O)c1cc(Cl)[nH]n1	COC(=O)c1cc(Cl)[nH][nH+]1	210.1
acetoxy	CC(=O)Oc1cc(Cl)[nH]n1	CC(=O)Oc1cc(Cl)[nH][nH+]1	214.9
ethyl	CCc1cc(Cl)[nH]n1	CCc1cc(Cl)[nH][nH+]1	215.3
hydroxymethyl	OCc1cc(Cl)[nH]n1	OCc1cc(Cl)[nH][nH+]1	216.3
cyclopropyl	Clc1cc(C2CC2)n[nH]1	Clc1cc(C2CC2)[nH+][nH]1	216.8
benzyl	Clc1cc(Cc2ccccc2)n[nH]1	Clc1cc(Cc2ccccc2)[nH+][nH]1	219.2